Computed conformers of C[C@@H]1[C@H](C(=O)O)NC[C@@H]1C(F)F (isolated molecules, atoms numbered as in the SMILES, hydrogens last, machine-learned potential, ±0.4 kJ/mol)

| conformer | shape | ΔE (kJ/mol) |
| --- | --- | --- |
| 1 | C2-C3-C4-O5 72°; C3-C4-O6-H18 -3°; C8-C9-C10-F11 64°; hydrogen bond O6-H···N7 1.92 Å | 0.00 |
| 2 | C2-C3-C4-O5 71°; C3-C4-O6-H18 -3°; C8-C9-C10-F11 -48°; hydrogen bond O6-H···N7 1.92 Å | 4.94 |
| 3 | C2-C3-C4-O5 -107°; C3-C4-O6-H18 -179°; C8-C9-C10-F11 -171°; hydrogen bond N7-H···O5 2.25 Å | 7.82 |
| 4 | C2-C3-C4-O5 -119°; C3-C4-O6-H18 177°; C8-C9-C10-F11 -59° | 9.92 |
| 5 | C2-C3-C4-O5 -96°; C3-C4-O6-H18 -178°; C8-C9-C10-F11 -52° | 10.18 |